Computed isomers (gas phase, 298.15 K)

C6H11NO2 (±0.018 eV)

isomer: relative enthalpy (eV)
C=CN(C)CCC(=O)O: 0.000
C=CN(C)CC(=O)OC: 0.505
CN(/C=C/CO)CC=O: 1.188
CO/C=C/N(C)CC=O: 1.675

C7H10FNO (±0.009 eV)

C=CC[C@@H]1NC(=O)[C@H]1CF: 0.000
C=CC[C@@H]1NC(=O)[C@@H]1CF: 0.041

C9H16ClN (±0.009 eV)

C=C[C@@H](Cl)N/C=C/C(C)(C)C: 0.000
C=C[C@@H](Cl)N/C=C\C(C)(C)C: 0.111

C6H7NO2 (±0.008 eV)

NC(=O)[C@@H]1C=C1[C@@H]1CO1: 0.000
NC(=O)[C@@H]1C=C1[C@H]1CO1: 0.025

C13H16N2O3 (±0.03 eV)

C[C@@H]1C[C@H](C=O)CC[C@@H]1OC(=O)c1ncccn1: 0.000
O=C(NC1CCCCC1)c1ccccc1[N+](=O)[O-]: 1.966

C9H17N7OS2 (±0.04 eV)

CN(C)[C@@H](Cc1nnns1)N1[C@H](S)CN[C@H]1C(N)=O: 0.000
CN(C)[C@@](C)(CO)[C@@]1(/N=N/c2nnsn2)CNCS1: 1.833

C7H9BF6O4 (±0.012 eV)

OB(O)[C@@]1(C(F)(F)F)COCC[C@H]1OC(F)(F)F: 0.000
OB(O)[C@@]1(C(F)(F)F)COCC[C@@H]1OC(F)(F)F: 0.113

C4H7FO3S (±0.008 eV)

C[S@@](=O)C[C@H](F)C(=O)O: 0.000
C[S@@](=O)C[C@@H](F)C(=O)O: 0.020